# Bond dissociation enthalpies of CSc1cocc1C=Nc1cc(CO)ccc1C=O (calculated, gas phase, 298.15 K, machine-learned potential, ±0.7 kcal/mol)

| bond | radicals formed | bond dissociation enthalpy (kcal/mol) |
| --- | --- | --- |
| C-H | CSc1[c]occ1C=Nc1cc(CO)ccc1C=O + hydrogen atom, [H] | 120.8 |
| C-H | CSc1co[c]c1C=Nc1cc(CO)ccc1C=O + hydrogen atom, [H] | 119.5 |
| C-C | CSc1[c]coc1 + [CH]=Nc1cc(CO)ccc1C=O | 116.7 |
| C-H | CSc1cocc1C=Nc1cc(CO)c[c]c1C=O + hydrogen atom, [H] | 114.8 |
| C-H | CSc1cocc1C=Nc1[c]c(CO)ccc1C=O + hydrogen atom, [H] | 113.7 |
| C-H | CSc1cocc1C=Nc1cc(CO)[c]cc1C=O + hydrogen atom, [H] | 113.1 |
| O-H | CSc1cocc1C=Nc1cc(C[O])ccc1C=O + hydrogen atom, [H] | 104.9 |
| C-C | CSc1cocc1C=Nc1[c]ccc(CO)c1 + formyl radical, [CH]=O | 101.3 |
| C-C | CSc1cocc1C=Nc1c[c]ccc1C=O + [CH2]O | 99.2 |
| C-H | CSc1cocc1[C]=Nc1cc(CO)ccc1C=O + hydrogen atom, [H] | 97.7 |
| C-H | [CH2]Sc1cocc1C=Nc1cc(CO)ccc1C=O + hydrogen atom, [H] | 95.1 |
| C-S | C[S] + O=Cc1ccc(CO)cc1N=Cc1[c]coc1 | 94.5 |
| C-N | CSc1cocc1C=[N] + O=Cc1[c]cc(CO)cc1 | 94.2 |
| C-H | CSc1cocc1C=Nc1cc(CO)ccc1[C]=O + hydrogen atom, [H] | 92.3 |
| C-H | CSc1cocc1C=Nc1cc([CH]O)ccc1C=O + hydrogen atom, [H] | 81.9 |
| C-O | [CH2]c1ccc(C=O)c(N=Cc2cocc2SC)c1 + hydroxyl radical, [OH] | 81.0 |
| C-S | methyl radical, [CH3] + O=Cc1ccc(CO)cc1N=Cc1cocc1[S] | 66.4 |